## Enthalpies of homolysis, computed (gas phase, 298.15 K, ±0.02 eV)

### Sc1cccc2cc(-c3ccccc3)[nH]c12

bond: radicals formed; enthalpy of homolysis (eV)
C-S: [SH] (sulfanyl radical) + [c]1cccc2cc(-c3ccccc3)[nH]c12; 3.920
C-C: Sc1cccc2c[c][nH]c12 + [c]1ccccc1 (phenyl radical); 5.483
S-H: [S]c1cccc2cc(-c3ccccc3)[nH]c12 + [H] (hydrogen atom); 3.303
C-H: Sc1[c]ccc2cc(-c3ccccc3)[nH]c12 + [H] (hydrogen atom); 4.940
C-H: Sc1c[c]cc2cc(-c3ccccc3)[nH]c12 + [H] (hydrogen atom); 4.901
C-H: Sc1cc[c]c2cc(-c3ccccc3)[nH]c12 + [H] (hydrogen atom); 4.911
C-H: Sc1cccc2[c]c(-c3ccccc3)[nH]c12 + [H] (hydrogen atom); 5.179
C-H: Sc1cccc2cc(-c3[c]cccc3)[nH]c12 + [H] (hydrogen atom); 4.847
C-H: Sc1cccc2cc(-c3c[c]ccc3)[nH]c12 + [H] (hydrogen atom); 4.887
C-H: Sc1cccc2cc(-c3cc[c]cc3)[nH]c12 + [H] (hydrogen atom); 4.903
N-H: Sc1cccc2c1[N]C(c1ccccc1)=C2 + [H] (hydrogen atom); 3.959

### CCc1cnc(OC)nc1C=NO

C-C: [CH3] (methyl radical) + [CH2]c1cnc(OC)nc1C=NO; 3.342
C-C: [CH2]C (ethyl radical) + COc1nc[c]c(C=NO)n1; 4.549
C-O: CCc1cn[c]nc1C=NO + C[O] (methoxy radical); 4.651
C-O: CCc1cnc([O])nc1C=NO + [CH3] (methyl radical); 3.383
C-C: CCc1[c]nc(OC)nc1 + [CH]=NO; 4.561
N-O: CCc1cnc(OC)nc1C=[N] + [OH] (hydroxyl radical); 2.686
C-H: [CH2]Cc1cnc(OC)nc1C=NO + [H] (hydrogen atom); 4.425
C-H: C[CH]c1cnc(OC)nc1C=NO + [H] (hydrogen atom); 3.822
C-H: CCc1[c]nc(OC)nc1C=NO + [H] (hydrogen atom); 4.631
C-H: [CH2]Oc1ncc(CC)c(C=NO)n1 + [H] (hydrogen atom); 4.279
C-H: CCc1cnc(OC)nc1[C]=NO + [H] (hydrogen atom); 4.507
O-H: CCc1cnc(OC)nc1C=N[O] + [H] (hydrogen atom); 3.600

### NC(=O)C1CCCC1Cl

C-N: [NH2] (amino radical) + O=[C]C1CCCC1Cl; 4.321
C-C: N[C]=O + ClC1[CH]CCC1; 3.611
C-Cl: NC(=O)C1[CH]CCC1 + [Cl] (chlorine atom); 3.628
N-H: [NH]C(=O)C1CCCC1Cl + [H] (hydrogen atom); 4.913
C-H: NC(=O)[C]1CCCC1Cl + [H] (hydrogen atom); 3.951
C-H: NC(=O)C1[CH]CCC1Cl + [H] (hydrogen atom); 4.223
C-H: NC(=O)C1C[CH]CC1Cl + [H] (hydrogen atom); 4.210
C-H: NC(=O)C1CC[CH]C1Cl + [H] (hydrogen atom); 4.200
C-H: NC(=O)C1CCC[C]1Cl + [H] (hydrogen atom); 4.102

### CC(C#N)CC1CO1

C-C: [CH3] (methyl radical) + N#C[CH]CC1CO1; 3.594
C-C: C[CH]CC1CO1 + [C]#N; 5.199
C-C: C[CH]C#N + [CH2]C1CO1; 3.445
C-C: [CH2]C(C)C#N + [CH]1CO1; 4.243
C-H: [CH2]C(C#N)CC1CO1 + [H] (hydrogen atom); 4.474
C-H: C[C](C#N)CC1CO1 + [H] (hydrogen atom); 3.958
C-H: CC(C#N)[CH]C1CO1 + [H] (hydrogen atom); 4.318
C-H: CC(C#N)C[C]1CO1 + [H] (hydrogen atom); 4.471
C-H: CC(C#N)CC1[CH]O1 + [H] (hydrogen atom); 4.503

### FC1CNCNC1

C-F: [F] (fluorine atom) + [CH]1CNCNC1; 5.069
C-H: F[C]1CNCNC1 + [H] (hydrogen atom); 4.376
C-H: FC1[CH]NCNC1 + [H] (hydrogen atom); 3.979
N-H: FC1C[N]CNC1 + [H] (hydrogen atom); 4.248
C-H: FC1CN[CH]NC1 + [H] (hydrogen atom); 4.104